# Calculated conformers of O=[N+]([O-])CNCc1cocn1 (gas phase, atoms numbered as in the SMILES, hydrogens last, ±0.4 kJ/mol)

conformer: shape | energy above the lowest (kJ/mol)
1: O1-N2-C4-N5 -25°; N2-C4-N5-C6 -65°; C4-N5-C6-C7 -180°; N5-C6-C7-C8 126° | 0.0
2: O1-N2-C4-N5 136°; N2-C4-N5-C6 -69°; C4-N5-C6-C7 74°; N5-C6-C7-C8 -107° | 0.1
3: O1-N2-C4-N5 166°; N2-C4-N5-C6 -68°; C4-N5-C6-C7 -72°; N5-C6-C7-C8 -107° | 0.7
4: O1-N2-C4-N5 -167°; N2-C4-N5-C6 83°; C4-N5-C6-C7 -58°; N5-C6-C7-C8 -105° | 1.1
5: O1-N2-C4-N5 29°; N2-C4-N5-C6 63°; C4-N5-C6-C7 66°; N5-C6-C7-C8 -109° | 1.3